Calculated positions (Å) and forces (eV/Å, ±0.009), distorted molecules. Atoms in the order of the SMILES, hydrogens last

O=[N+]([O-])c1cccc(CCO)c1:

Energy above the relaxed shape: 0.293 eV

21
positions, forces
O -2.384 3.429 -0.127 -0.012 0.001 -0.019
N -2.126 2.347 -0.631 0.033 0.058 0.084
O -2.576 1.949 -1.695 -0.003 -0.032 -0.016
C -1.204 1.461 0.095 0.193 -0.144 0.181
C -0.647 1.909 1.282 1.052 -0.317 1.351
C 0.255 1.083 2.028 -2.966 -2.070 -6.079
C 0.506 -0.204 1.440 0.203 1.191 1.207
C -0.065 -0.643 0.244 -0.012 0.247 0.160
C 0.295 -1.980 -0.340 0.021 -0.012 0.047
C 1.429 -1.859 -1.354 0.021 0.025 -0.020
O 2.628 -1.387 -0.767 -0.013 -0.010 -0.004
C -0.931 0.211 -0.436 -0.033 0.009 -0.012
H -0.894 2.890 1.654 -0.101 0.058 -0.101
H 0.669 1.377 2.882 1.590 1.134 3.286
H 1.178 -0.862 1.973 0.026 -0.149 -0.069
H -0.574 -2.416 -0.838 0.003 0.012 0.003
H 0.606 -2.662 0.451 -0.007 0.014 -0.011
H 1.664 -2.839 -1.763 -0.003 -0.009 0.001
H 1.120 -1.212 -2.181 0.000 -0.010 0.009
H 2.484 -0.482 -0.482 -0.001 0.001 0.004
H -1.400 -0.084 -1.364 0.007 0.001 -0.002

N#C/C=N/OC(=O)CC(F)F:

Energy above the relaxed shape: 0.952 eV

15
positions, forces
N 0.969 0.661 5.221 -2.315 -0.464 -4.199
C 0.429 0.493 4.154 2.771 0.175 4.487
C -0.117 0.090 2.907 1.064 1.310 -0.357
N 0.473 0.443 1.831 0.557 0.381 0.622
O -0.300 0.114 0.744 0.381 -0.116 0.147
C 0.435 0.362 -0.417 -8.470 -2.781 -1.222
O 1.491 0.708 -0.490 7.378 2.400 -0.348
C -0.567 0.056 -1.554 -0.076 -1.877 -0.922
C 0.102 -0.496 -2.877 0.824 2.257 3.547
F 0.636 -1.662 -2.499 -0.019 -1.589 -0.673
F -0.791 -0.603 -3.858 0.281 -0.285 -0.139
H -1.045 -0.349 2.855 -2.033 -1.131 0.184
H -1.321 -0.708 -1.235 0.772 0.549 -0.089
H -1.139 0.901 -1.830 -0.410 1.248 -0.010
H 0.984 0.144 -3.062 -0.706 -0.078 -1.027